One bond to hydrogen stretched or pressed: computed positions (Å) and forces (kcal/mol/Å, ±0.2); atoms in the order of the SMILES, hydrogens last

molecule,bond,relaxed length (Å),length (Å),"force on H, away from its neighbour (kcal/mol/Å)",energy above the relaxed shape (kcal/mol)
CN(C)[C@@H]1CC[C@H]1C(F)F,C5–H19,1.087,0.957,148.4,8.5
C#CCC[C@@H](N)Cl,C1–H8,1.062,0.935,170.6,9.6
N#CC[C@@H](O)CC(=O)OO,C6–H16,1.091,1.004,86.0,3.5
OB(O)C[C@@H](F)c1ccc(F)cc1,C4–H17,1.094,1.007,83.6,3.4
ClC/C=C/C=C/C=C/Oc1ccccc1,C8–H23,1.084,1.193,-63.2,3.8
O=C(O)C[C@@H]1CCC=C1[C@H]1CO1,O3–H13,0.971,0.854,193.4,9.8
CC#C/C=C\C=C\[C@@H]1CO1,C1–H12,1.088,1.414,-102.5,22.7
OCCC/C(=N\O)C(F)(F)F,C3–H15,1.090,1.417,-102.8,22.7

CN(C)[C@@H]1CC[C@H]1C(F)F

Positions:
C1 2.368 -0.515 -0.675
N2 1.144 0.269 -0.721
C3 1.404 1.628 -0.283
C4 0.132 -0.350 0.104
C5 -0.395 -1.724 -0.352
C6 -1.818 -1.266 0.033
C7 -1.309 0.192 -0.016
C8 -1.826 1.139 1.024
F9 -1.643 0.630 2.275
F10 -3.168 1.310 0.864
H11 2.792 -0.564 0.341
H12 3.109 -0.071 -1.336
H13 2.169 -1.529 -1.012
H14 0.500 2.228 -0.380
H15 1.745 1.674 0.763
H16 2.171 2.074 -0.914
H17 0.432 -0.386 1.164
H18 -0.285 -1.818 -1.432
H19 -0.043 -2.502 0.080
H20 -2.633 -1.526 -0.635
H21 -2.076 -1.554 1.049
H22 -1.455 0.634 -1.002
H23 -1.362 2.126 1.005

Forces:
C1 -0.5 0.5 0.8
N2 0.8 -0.1 0.1
C3 -0.1 0.2 -0.2
C4 -1.1 0.3 -1.3
C5 -51.6 115.2 -66.0
C6 0.2 1.8 -1.5
C7 -1.1 0.3 1.1
C8 0.5 0.6 -0.6
F9 0.0 -0.2 0.2
F10 -0.3 0.0 0.0
H11 -0.1 0.0 -0.2
H12 0.2 0.2 -0.3
H13 -0.1 -0.3 -0.2
H14 0.1 0.0 -0.1
H15 0.0 0.0 0.1
H16 0.0 -0.1 0.0
H17 0.2 -0.1 -0.1
H18 -1.0 2.1 -0.6
H19 54.1 -120.2 68.1
H20 -0.1 0.3 0.0
H21 0.1 -0.3 0.4
H22 0.0 0.0 0.0
H23 -0.2 -0.2 0.3

C#CCC[C@@H](N)Cl

Positions:
C1 1.626 -2.236 0.960
C2 1.205 -1.123 1.147
C3 0.662 0.221 1.338
C4 -0.589 0.461 0.495
C5 -0.364 0.324 -0.994
N6 -1.580 0.430 -1.710
Cl7 0.881 1.594 -1.510
H8 1.961 -3.098 0.824
H9 1.424 0.957 1.085
H10 0.415 0.359 2.391
H11 -0.978 1.460 0.701
H12 -1.359 -0.263 0.765
H13 0.129 -0.612 -1.236
H14 -2.037 1.315 -1.536
H15 -1.441 0.330 -2.705

Forces:
C1 -61.7 158.6 25.1
C2 0.4 -1.1 -0.3
C3 -0.2 -0.1 0.3
C4 0.0 0.3 0.2
C5 -0.2 0.2 -0.3
N6 0.1 0.0 0.2
Cl7 -0.1 0.0 -0.1
H8 61.3 -157.3 -24.8
H9 0.2 0.1 -0.1
H10 0.0 -0.1 -0.1
H11 0.1 -0.2 0.1
H12 0.0 -0.1 -0.1
H13 0.1 -0.3 -0.1
H14 0.1 0.0 -0.1
H15 0.0 0.1 0.1

N#CC[C@@H](O)CC(=O)OO

Positions:
N1 -0.272 3.172 -1.735
C2 0.479 2.324 -1.501
C3 1.380 1.222 -1.177
C4 0.623 -0.015 -0.710
O5 1.613 -0.994 -0.495
C6 -0.176 0.267 0.559
C7 -0.940 -0.950 0.989
O8 -0.688 -2.097 0.693
O9 -1.970 -0.626 1.777
O10 -2.667 -1.802 2.221
H11 2.075 1.539 -0.398
H12 1.965 0.962 -2.057
H13 -0.066 -0.329 -1.502
H14 1.159 -1.795 -0.210
H15 -0.870 1.095 0.420
H16 0.455 0.508 1.302
H17 -2.154 -2.498 1.761

Forces:
N1 1.0 -1.0 0.3
C2 -1.4 1.4 -0.4
C3 0.9 0.1 0.5
C4 -1.4 -1.0 -2.3
O5 -0.3 0.3 0.5
C6 -51.2 -19.9 -59.4
C7 -1.6 1.7 -1.1
O8 0.3 -1.9 -0.2
O9 0.2 -0.1 -0.1
O10 0.2 -0.2 0.1
H11 -0.4 -0.1 -0.4
H12 0.0 -0.1 0.1
H13 0.6 0.0 0.1
H14 0.1 0.1 -0.2
H15 -0.9 -0.4 -1.1
H16 54.2 21.1 63.3
H17 -0.2 0.1 0.1

OB(O)C[C@@H](F)c1ccc(F)cc1

Positions:
O1 -1.481 -2.209 1.024
B2 -1.655 -0.945 1.501
O3 -1.548 -0.755 2.848
C4 -2.015 0.202 0.479
C5 -1.357 0.044 -0.878
F6 -1.904 0.997 -1.743
C7 0.134 0.236 -0.828
C8 0.677 1.518 -0.780
C9 2.050 1.704 -0.693
C10 2.865 0.587 -0.647
F11 4.195 0.759 -0.562
C12 2.361 -0.699 -0.695
C13 0.983 -0.867 -0.791
H14 -1.299 -2.832 1.733
H15 -1.665 0.156 3.116
H16 -1.766 1.190 0.876
H17 -3.013 0.187 0.342
H18 -1.591 -0.933 -1.299
H19 0.021 2.376 -0.831
H20 2.490 2.690 -0.663
H21 3.036 -1.541 -0.666
H22 0.567 -1.863 -0.831

Forces:
O1 -0.1 0.0 0.7
B2 2.1 -0.1 0.3
O3 -0.5 0.4 0.1
C4 77.6 2.4 10.8
C5 2.6 0.0 0.9
F6 -0.5 0.0 0.4
C7 0.1 -0.9 -0.6
C8 -0.3 0.7 -0.1
C9 0.1 -0.5 0.1
C10 -0.3 -0.6 0.0
F11 0.2 0.1 0.0
C12 0.1 0.5 0.1
C13 0.2 0.8 0.0
H14 -0.1 0.2 -0.4
H15 0.3 -0.7 -0.3
H16 1.6 -0.7 0.2
H17 -82.8 -1.3 -11.8
H18 -0.2 0.0 -0.2
H19 0.0 0.0 0.0
H20 0.0 0.2 0.0
H21 0.1 0.0 0.0
H22 -0.2 -0.5 0.0

ClC/C=C/C=C/C=C/Oc1ccccc1

Positions:
Cl1 -3.029 -1.610 6.640
C2 -1.611 -0.580 6.224
C3 -0.915 -1.101 5.022
C4 -0.832 -0.413 3.874
C5 -0.153 -0.889 2.691
C6 -0.066 -0.172 1.553
C7 0.595 -0.633 0.356
C8 0.678 0.126 -0.743
O9 1.385 -0.289 -1.832
C10 1.030 0.237 -3.051
C11 2.036 0.311 -4.008
C12 1.742 0.805 -5.270
C13 0.450 1.227 -5.579
C14 -0.547 1.137 -4.618
C15 -0.268 0.634 -3.349
H16 -0.979 -0.593 7.108
H17 -1.992 0.423 6.063
H18 -0.470 -2.086 5.101
H19 -1.299 0.566 3.812
H20 0.302 -1.872 2.737
H21 -0.520 0.813 1.520
H22 1.046 -1.617 0.349
H23 0.204 1.218 -0.817
H24 3.032 -0.015 -3.745
H25 2.524 0.867 -6.012
H26 0.225 1.616 -6.560
H27 -1.556 1.447 -4.852
H28 -1.054 0.534 -2.614

Forces:
Cl1 -0.2 -0.1 0.1
C2 0.7 -0.5 0.5
C3 -0.1 -0.1 0.4
C4 -0.1 0.4 -0.3
C5 -0.2 0.2 0.1
C6 0.2 -0.9 0.1
C7 -1.0 2.5 0.7
C8 -22.0 52.9 -5.7
O9 -2.2 3.0 1.8
C10 -0.6 -0.4 -0.8
C11 1.0 -0.1 0.0
C12 -0.6 0.2 0.1
C13 0.6 -0.5 1.1
C14 -0.1 -0.2 -0.1
C15 -0.2 0.2 0.0
H16 -0.3 -0.1 -0.6
H17 -0.1 0.5 -0.1
H18 0.0 0.0 -0.1
H19 0.2 -0.2 0.1
H20 0.1 -0.2 0.0
H21 -0.1 0.4 -0.1
H22 -0.1 0.2 -0.4
H23 25.3 -57.8 4.3
H24 -0.5 0.2 -0.2
H25 0.1 0.0 -0.2
H26 -0.1 0.2 -0.7
H27 0.1 0.0 0.0
H28 0.3 0.0 -0.3

O=C(O)C[C@@H]1CCC=C1[C@H]1CO1

Positions:
O1 -0.901 1.324 2.526
C2 -0.547 0.276 2.056
O3 -1.378 -0.777 2.017
C4 0.826 0.061 1.453
C5 0.859 0.450 -0.039
C6 0.582 1.953 -0.284
C7 -0.848 2.050 -0.847
C8 -1.134 0.647 -1.293
C9 -0.217 -0.226 -0.865
C10 -0.304 -1.676 -1.099
C11 0.795 -2.596 -0.805
O12 -0.323 -2.523 0.085
H13 -1.013 -1.416 1.583
H14 1.128 -0.978 1.578
H15 1.524 0.694 1.996
H16 1.852 0.184 -0.409
H17 0.705 2.536 0.626
H18 1.289 2.326 -1.023
H19 -1.566 2.352 -0.082
H20 -0.924 2.769 -1.663
H21 -2.014 0.370 -1.859
H22 -1.034 -1.987 -1.836
H23 1.721 -2.202 -0.405
H24 0.872 -3.527 -1.350

Forces:
O1 0.7 -1.9 -0.8
C2 -0.5 6.2 2.3
O3 -79.7 143.6 96.1
C4 -0.7 -1.2 0.0
C5 -0.1 -0.4 -0.9
C6 0.1 0.0 -0.4
C7 0.0 0.3 -0.4
C8 -0.5 0.3 0.1
C9 0.5 -0.1 0.5
C10 0.3 -0.9 1.0
C11 -1.1 -0.3 0.7
O12 1.4 1.1 -1.1
H13 80.3 -146.7 -97.1
H14 -0.2 -0.3 -0.2
H15 -0.4 0.0 0.1
H16 -0.3 0.1 0.3
H17 -0.1 0.1 0.2
H18 0.0 0.0 0.1
H19 -0.2 0.1 0.1
H20 0.1 0.0 0.3
H21 0.2 0.0 0.0
H22 -0.3 0.0 -0.4
H23 0.1 0.0 -0.1
H24 0.2 -0.1 -0.4

CC#C/C=C\C=C\[C@@H]1CO1

Positions:
C1 3.130 0.617 2.866
C2 2.657 -0.170 1.732
C3 2.261 -0.820 0.792
C4 1.818 -1.600 -0.313
C5 0.669 -1.379 -0.982
C6 -0.265 -0.319 -0.673
C7 -1.408 -0.124 -1.348
C8 -2.357 0.946 -1.019
C9 -3.789 0.800 -1.293
O10 -2.974 1.605 -2.139
H11 4.202 0.490 3.000
H12 2.483 0.217 4.058
H13 2.930 1.675 2.709
H14 2.457 -2.418 -0.619
H15 0.423 -2.032 -1.810
H16 -0.008 0.339 0.150
H17 -1.673 -0.765 -2.182
H18 -2.060 1.620 -0.223
H19 -4.503 1.344 -0.688
H20 -4.147 -0.119 -1.742

Forces:
C1 -40.2 -26.8 64.9
C2 0.0 2.5 10.2
C3 -0.9 -1.2 -1.7
C4 1.6 -0.5 0.5
C5 -1.0 0.7 -0.3
C6 0.5 -0.1 0.2
C7 0.2 -0.6 -0.7
C8 -0.6 0.2 -0.6
C9 -0.6 0.1 -0.2
O10 0.2 -0.2 0.4
H11 -2.6 -2.8 6.2
H12 47.3 29.5 -86.0
H13 -4.0 -1.5 5.9
H14 -0.3 0.4 0.2
H15 -0.1 -0.2 0.0
H16 -0.1 0.0 0.0
H17 0.1 0.3 0.4
H18 0.1 0.2 0.2
H19 0.3 -0.1 0.0
H20 0.3 0.2 0.1

OCCC/C(=N\O)C(F)(F)F

Positions:
O1 0.591 2.575 1.113
C2 1.514 1.498 1.022
C3 0.983 0.517 0.001
C4 -0.385 -0.035 0.413
C5 -0.873 -1.069 -0.550
N6 -0.510 -2.291 -0.609
O7 0.432 -2.580 0.376
C8 -1.892 -0.659 -1.580
F9 -2.203 -1.616 -2.437
F10 -1.437 0.391 -2.280
F11 -3.023 -0.262 -0.979
H12 0.909 3.196 1.768
H13 1.621 1.001 1.991
H14 2.498 1.858 0.711
H15 0.878 1.164 -1.255
H16 1.693 -0.303 -0.100
H17 -1.104 0.778 0.474
H18 -0.308 -0.498 1.397
H19 0.593 -3.515 0.232

Forces:
O1 0.6 -0.5 1.1
C2 -1.9 4.9 -9.3
C3 -7.1 38.9 -70.5
C4 0.2 3.7 -6.7
C5 0.1 -1.6 -0.3
N6 -0.3 1.3 0.3
O7 0.0 0.1 -0.1
C8 0.4 1.8 -0.5
F9 0.0 -0.6 -0.2
F10 -1.0 -0.7 0.1
F11 0.0 -0.1 0.2
H12 0.1 0.3 0.3
H13 -0.7 -1.8 0.0
H14 -0.2 -0.4 0.4
H15 8.2 -47.1 91.0
H16 0.0 2.0 -6.2
H17 0.0 -0.2 0.3
H18 1.5 0.3 0.1
H19 0.2 -0.2 0.1